Isomers (calculated, gas phase, 298.15 K, from a machine-learned potential, ±0.2 kcal/mol)

C9H11NS:

| isomer | ΔH relative to the lowest isomer listed (kcal/mol) |
| --- | --- |
| C=CC[N@@]1C[C@H]1c1cccs1 | 1.9 |
| C=CC[N@@]1C[C@@H]1c1cccs1 | 0.0 |

C14H16O:

| isomer | ΔH relative to the lowest isomer listed (kcal/mol) |
| --- | --- |
| COC/C=C/C=C\C=C/c1ccccc1 | 3.9 |
| COC/C=C/C=C/C=C\c1ccccc1 | 2.4 |
| COC/C=C/C=C\C=C\c1ccccc1 | 1.3 |
| COC/C=C/C=C/C=C/c1ccccc1 | 0.0 |